**Acidities (computed, isolated molecules, 298.15 K, machine-learned potential, ±0.02 eV)**

CSCC(=O)N(C)CC(N)=O

ion formed: atom, deprotonation enthalpy (eV)
- CSCC(=O)N(C)CC([NH-])=O: N, 15.218
- CS[CH-]C(=O)N(C)CC(N)=O: C, 15.314
- CSCC(=O)N(C)[CH-]C(N)=O: C, 15.618

CSCC(=O)N(C)CCN

- CS[CH-]C(=O)N(C)CCN: C, 15.675
- CSCC(=O)N(C)CC[NH-]: N, 16.567

CSCC(=O)N(C)CCc1ccccc1

- CS[CH-]C(=O)N(C)CCc1ccccc1: C, 15.699

CSCC(=O)N(C)CNC(C)=O

- CSCC(=O)N(C)C[N-]C(C)=O: N, 15.179
- CS[CH-]C(=O)N(C)CNC(C)=O: C, 15.417
- [CH2-]C(=O)NCN(C)C(=O)CSC: C, 15.954

CSCC(=O)N(C)CS

- CSCC(=O)N(C)C[S-]: S, 14.778
- CS[CH-]C(=O)N(C)CS: C, 15.503

CSCC(=O)N(C)CS(C)(=O)=O

- CS[CH-]C(=O)N(C)CS(C)(=O)=O: C, 15.208
- CSCC(=O)N(C)[CH-]S(C)(=O)=O: C, 15.432
- [CH2-]S(=O)(=O)CN(C)C(=O)CSC: C, 15.473

CSCC(=O)N(C)CSC

- CS[CH-]C(=O)N(C)CSC: C, 15.527

CSCC(=O)N(C)Cc1ccc(F)cc1

- CS[CH-]C(=O)N(C)Cc1ccc(F)cc1: C, 15.555